Calculated positions (Å) and forces (eV/Å, ±0.009), distorted molecules. Atoms in the order of the SMILES, hydrogens last

# CC(=O)NCC(=O)C[C@H](O)N(C)C

Energy above the relaxed shape: 9.493 eV

29
positions, forces
C -0.128 -4.861 -2.532 -8.977 12.451 -2.500
C 0.541 -3.426 -2.437 0.542 -3.161 -2.633
O 1.483 -3.217 -3.282 -3.200 0.827 3.853
N -0.191 -2.657 -1.558 11.804 8.680 -11.441
C 0.415 -1.396 -1.216 6.351 -2.424 0.470
C -0.052 -0.634 -0.151 -1.561 3.478 -0.597
O -1.094 -1.017 0.299 -2.117 -0.185 2.772
C 0.413 0.914 0.039 0.100 -2.420 -3.107
C -0.454 1.366 1.240 5.602 2.859 2.613
O -1.812 1.636 1.190 0.841 -4.964 -1.234
N 0.442 2.583 1.698 -4.176 -2.020 1.068
C -0.113 3.069 2.954 7.085 -2.123 5.460
C 0.140 3.602 0.841 6.357 4.088 -3.912
H 0.300 -5.499 -2.125 8.065 -10.723 5.266
H -0.448 -4.841 -3.529 -0.182 -1.138 -1.304
H -1.101 -4.882 -1.829 1.533 0.439 -1.712
H -0.674 -2.985 -0.980 -9.305 -6.767 10.738
H 0.559 -0.697 -1.967 0.306 0.694 -2.185
H 1.727 -1.525 -0.784 -3.282 -0.020 -1.482
H 0.227 1.494 -1.017 -0.115 -1.542 2.583
H 1.595 0.864 0.034 -2.420 0.646 1.096
H -0.237 0.703 2.105 -0.173 -0.204 -0.701
H -1.840 0.527 1.126 -2.027 3.308 -0.137
H -1.088 3.242 3.261 -2.098 0.873 -0.750
H 0.740 3.876 3.546 -2.794 -1.747 -2.221
H 0.200 2.166 3.675 -0.934 1.513 -0.971
H 0.488 3.497 -0.233 -0.222 -0.606 1.002
H -0.719 4.113 0.726 -3.840 0.896 0.522
H 0.887 4.430 1.165 -1.162 -0.706 -0.555

# CSCC=C=CC#N

Energy above the relaxed shape: 8.315 eV

15
positions, forces
C 1.876 0.224 1.088 10.693 4.950 -13.714
S 1.523 1.806 0.031 2.125 0.107 2.375
C 0.312 1.293 -1.090 -0.988 4.998 -1.852
C -1.037 1.195 -0.362 5.760 -14.317 -5.309
C -1.249 -0.234 -0.240 -2.256 5.084 -0.352
C -1.886 -1.438 -0.179 -1.155 4.064 -6.289
C -1.485 -2.239 0.722 5.464 -10.969 15.935
N -1.105 -2.966 1.873 -3.135 5.923 -9.719
H 1.996 -0.586 0.204 0.942 1.598 1.613
H 1.137 -0.088 1.291 -17.190 -6.458 7.181
H 2.689 0.395 1.559 4.933 0.799 3.731
H 0.338 2.279 -1.912 -0.405 -2.459 2.291
H 0.758 0.563 -1.709 -0.655 -1.670 -0.446
H -1.487 1.898 0.025 -4.470 6.814 3.910
H -2.456 -1.982 -1.001 0.335 1.536 0.647